Effects of one substituent (calculated, isolated molecules, 298.15 K, machine-learned potential, ±0.5 kcal/mol)

Bond dissociation enthalpy:

substituent: molecule | product | bond dissociation enthalpy (kcal/mol)
- ethyl: CCc1nc(CO)co1 | CCc1nc(CO)[c]o1 + [H] | 121.2
- isopropyl: CC(C)c1nc(CO)co1 | CC(C)c1nc(CO)[c]o1 + [H] | 121.4
- formyl: O=Cc1nc(CO)co1 | O=Cc1nc(CO)[c]o1 + [H] | 121.7
- cyclopropyl: OCc1coc(C2CC2)n1 | OCc1[c]oc(C2CC2)n1 + [H] | 121.7
- dimethylamino: CN(C)c1nc(CO)co1 | CN(C)c1nc(CO)[c]o1 + [H] | 122.0
- acetoxy: CC(=O)Oc1nc(CO)co1 | CC(=O)Oc1nc(CO)[c]o1 + [H] | 122.0
- hydroxymethyl: OCc1coc(CO)n1 | OCc1[c]oc(CO)n1 + [H] | 122.0
- carbamoyl: NC(=O)c1nc(CO)co1 | NC(=O)c1nc(CO)[c]o1 + [H] | 122.1
- amino: Nc1nc(CO)co1 | Nc1nc(CO)[c]o1 + [H] | 122.3
- methylsulfonyl: CS(=O)(=O)c1nc(CO)co1 | CS(=O)(=O)c1nc(CO)[c]o1 + [H] | 122.5
- hydroxy: OCc1coc(O)n1 | OCc1[c]oc(O)n1 + [H] | 122.6
- acetamido: CC(=O)Nc1nc(CO)co1 | CC(=O)Nc1nc(CO)[c]o1 + [H] | 122.7

- ethyl: CCc1cccc(C(=O)NCC=O)c1 | CCc1cccc(C([NH])=O)c1 + [CH2]C=O | 88.3
- hydroxymethyl: O=CCNC(=O)c1cccc(CO)c1 | [CH2]C=O + [NH]C(=O)c1cccc(CO)c1 | 88.3
- H: O=CCNC(=O)c1ccccc1 | [CH2]C=O + [NH]C(=O)c1ccccc1 | 88.3
- methylthio: CSc1cccc(C(=O)NCC=O)c1 | CSc1cccc(C([NH])=O)c1 + [CH2]C=O | 88.5
- methoxy: COc1cccc(C(=O)NCC=O)c1 | COc1cccc(C([NH])=O)c1 + [CH2]C=O | 88.5
- chloro: O=CCNC(=O)c1cccc(Cl)c1 | [CH2]C=O + [NH]C(=O)c1cccc(Cl)c1 | 88.6
- acetoxy: CC(=O)Oc1cccc(C(=O)NCC=O)c1 | CC(=O)Oc1cccc(C([NH])=O)c1 + [CH2]C=O | 88.6
- hydroxy: O=CCNC(=O)c1cccc(O)c1 | [CH2]C=O + [NH]C(=O)c1cccc(O)c1 | 88.6
- acetamido: CC(=O)Nc1cccc(C(=O)NCC=O)c1 | CC(=O)Nc1cccc(C([NH])=O)c1 + [CH2]C=O | 88.7
- trifluoromethyl: O=CCNC(=O)c1cccc(C(F)(F)F)c1 | [CH2]C=O + [NH]C(=O)c1cccc(C(F)(F)F)c1 | 88.7
- carboxy: O=CCNC(=O)c1cccc(C(=O)O)c1 | [CH2]C=O + [NH]C(=O)c1cccc(C(=O)O)c1 | 88.8
- methylsulfonyl: CS(=O)(=O)c1cccc(C(=O)NCC=O)c1 | CS(=O)(=O)c1cccc(C([NH])=O)c1 + [CH2]C=O | 88.9

Deprotonation enthalpy:

substituent: molecule | product | deprotonation enthalpy (kcal/mol)
- nitro: O=CC1CCN([N+](=O)[O-])C(=O)C1 | O=CC1[CH-]C(=O)N([N+](=O)[O-])CC1 | 345.9
- acetyl: CC(=O)N1CCC(C=O)CC1=O | CC(=O)N1CCC(C=O)[CH-]C1=O | 348.0
- carbamoyl: NC(=O)N1CCC(C=O)CC1=O | NC(=O)N1CCC(C=O)[CH-]C1=O | 352.2
- fluoro: O=CC1CCN(F)C(=O)C1 | O=CC1[CH-]C(=O)N(F)CC1 | 353.5
- ethynyl: C#CN1CCC(C=O)CC1=O | C#CN1CCC(C=O)[CH-]C1=O | 354.3
- hydroxy: O=CC1CCN(O)C(=O)C1 | O=CC1[CH-]C(=O)N(O)CC1 | 354.4
- acetamido: CC(=O)NN1CCC(C=O)CC1=O | CC(=O)NN1CCC(C=O)[CH-]C1=O | 354.4
- phenyl: O=CC1CCN(c2ccccc2)C(=O)C1 | O=CC1[CH-]C(=O)N(c2ccccc2)CC1 | 356.3
- cyclopropyl: O=CC1CCN(C2CC2)C(=O)C1 | O=CC1[CH-]C(=O)N(C2CC2)CC1 | 362.5
- tert-butyl: CC(C)(C)N1CCC(C=O)CC1=O | CC(C)(C)N1CCC(C=O)[CH-]C1=O | 362.7
- methyl: CN1CCC(C=O)CC1=O | CN1CCC(C=O)[CH-]C1=O | 365.4
- ethyl: CCN1CCC(C=O)CC1=O | CCN1CCC(C=O)[CH-]C1=O | 365.5